Geometry (computed, isolated molecules, Å, at the energy minimum)

COc1cnc(O)nc1, C5H6N2O2

Rotational constants (GHz): 5.162, 1.059, 0.884

15
C5H6N2O2
N -1.290 -1.872 -0.109
H -0.073 3.535 -0.675
C 0.323 2.577 -0.358
C -1.447 -0.590 -0.397
H 0.958 -3.609 0.992
H 0.614 2.630 0.692
O -0.721 1.639 -0.550
O 0.059 -3.510 0.663
C -0.435 0.356 -0.216
N 0.939 -1.410 0.587
H 1.194 2.323 -0.965
H -2.406 -0.278 -0.790
C -0.093 -2.208 0.372
H 1.612 0.533 0.466
C 0.765 -0.114 0.289

COc1cnc(OC(C)=O)nc1, C7H8N2O3

Rotational constants (GHz): 3.177, 0.461, 0.443

20
C7H8N2O3
N -0.932 1.213 -0.101
N 0.894 -0.274 -0.413
C -1.763 0.274 -0.531
H -2.817 0.513 -0.577
H -1.290 -3.646 -0.828
O 1.217 1.853 0.355
H -1.093 -3.120 -2.521
H 3.353 2.824 1.473
O -2.253 -1.877 -1.328
H 0.494 -2.162 -1.131
C 1.483 1.844 1.696
C -1.318 -0.992 -0.916
C 2.434 2.944 2.043
C -1.783 -3.169 -1.677
O 0.998 1.050 2.449
H 1.995 3.901 1.768
H 2.643 2.917 3.106
C 0.348 0.868 -0.064
C 0.050 -1.220 -0.845
H -2.660 -3.740 -1.957

COc1cnc(S(C)(=O)=O)nc1, C6H8N2O3S

Rotational constants (GHz): 2.448, 0.437, 0.401

20
C6H8N2O3S
C -1.413 0.456 0.660
C 2.233 -2.165 -1.897
C -1.258 -0.717 -0.079
S 2.522 -0.636 -1.070
N -0.089 -1.067 -0.606
H 3.200 -2.424 -2.322
C -2.789 1.914 1.896
H -3.829 1.950 2.196
N 0.893 0.905 0.297
H -2.151 1.901 2.781
O 2.834 0.358 -2.051
O -2.641 0.715 1.148
H -0.305 2.178 1.383
H 1.913 -2.912 -1.178
H -2.104 -1.373 -0.236
H 1.492 -2.024 -2.675
H -2.552 2.785 1.285
O 3.411 -0.874 0.025
C 0.916 -0.226 -0.382
C -0.282 1.253 0.825